# Computed conformers (gas phase, atoms numbered as in the SMILES, hydrogens last, from a machine-learned potential, ±0.004 eV)

## Fc1nccc(/C=N\c2ccsc2)n1

conformer	shape	ΔE (eV)
1	C5-C6-C7-N8 -35°; C7-N8-C9-C10 123°	0.000
2	C5-C6-C7-N8 34°; C7-N8-C9-C10 58°	0.006
3	C5-C6-C7-N8 139°; C7-N8-C9-C10 128°	0.111
4	C5-C6-C7-N8 146°; C7-N8-C9-C10 -49°	0.116

## Fc1nccc(CNc2ccncn2)n1

conformer	shape	ΔE (eV)
1	C5-C6-C7-N8 178°; C6-C7-N8-C9 -179°; C7-N8-C9-C10 180°	0.000
2	C5-C6-C7-N8 -121°; C6-C7-N8-C9 73°; C7-N8-C9-C10 -168°	0.015
3	C5-C6-C7-N8 116°; C6-C7-N8-C9 -73°; C7-N8-C9-C10 167°	0.015
4	C5-C6-C7-N8 8°; C6-C7-N8-C9 -86°; C7-N8-C9-C10 -171°	0.041
5	C5-C6-C7-N8 -2°; C6-C7-N8-C9 82°; C7-N8-C9-C10 173°	0.041

## Fc1nccc2c1CNCN2

conformer	shape	ΔE (eV)
1	differs in other angles	0.000
2	differs in other angles	0.121